Computed forces (kcal/mol/Å, ±0.2) and positions (Å), a distorted molecule. Atoms in the order of the SMILES, hydrogens last

C=C[C@H](CO)S/C=C/[N+](=O)[O-]

Energy above the relaxed shape: 219.4 kcal/mol

Forces:
C1 28.3 -6.1 10.5
C2 -211.2 163.0 145.1
C3 162.6 -29.9 -65.5
C4 -97.8 -351.6 141.7
O5 -480.5 64.5 -72.3
S6 -15.0 26.3 -6.9
C7 -107.4 -107.6 -5.7
C8 274.5 -16.3 170.7
N9 -156.8 121.7 -204.2
O10 100.7 14.6 59.3
O11 11.7 -19.2 52.3
H12 -3.3 7.8 7.4
H13 38.3 -34.4 -29.3
H14 88.4 -124.1 -97.1
H15 -33.7 10.7 2.0
H16 34.9 28.3 17.9
H17 12.4 359.5 -91.1
H18 468.1 -89.4 24.7
H19 -40.8 -10.5 -1.7
H20 -73.4 -7.2 -57.7

Positions:
C1 -1.771 -0.722 -1.576
C2 -0.687 -1.481 -1.099
C3 -0.746 -1.557 0.452
C4 -1.404 -0.605 1.277
O5 -1.025 -0.573 2.752
S6 1.255 -1.076 0.672
C7 1.202 0.536 -0.063
C8 2.178 1.286 -0.154
N9 2.364 2.537 -0.455
O10 3.268 3.273 -0.567
O11 1.332 2.905 -1.279
H12 -1.944 -0.753 -2.654
H13 -2.472 -0.039 -0.935
H14 -0.303 -2.142 -1.638
H15 -0.445 -2.560 0.820
H16 -2.504 -1.017 1.193
H17 -1.376 0.241 1.162
H18 -0.273 -0.719 2.793
H19 0.466 0.938 -0.719
H20 3.326 1.123 0.691